## Computed proton affinities of [N-]=[N+]=NC(=O)c1ccc(Br)cc1 (gas phase, 298.15 K, from a machine-learned potential, ±0.5 kcal/mol)

{"ion_formed": "[N-]=[N+]=NC(=[OH+])c1ccc(Br)cc1", "atom": "O", "proton_affinity_kcal_per_mol": 197.8}